Bond dissociation enthalpy by substituent (calculated, gas phase, 298.15 K, ±0.02 eV)

| substituent | molecule | product | bond dissociation enthalpy (eV) |
| --- | --- | --- | --- |
| carboxy | O=C(O)N1CCC(CO)CC1 | O=C(O)N1CC[C](CO)CC1 + [H] | 4.249 |
| acetoxy | CC(=O)ON1CCC(CO)CC1 | CC(=O)ON1CC[C](CO)CC1 + [H] | 4.284 |
| cyclopropyl | OCC1CCN(C2CC2)CC1 | OC[C]1CCN(C2CC2)CC1 + [H] | 4.235 |
| benzyl | OCC1CCN(Cc2ccccc2)CC1 | OC[C]1CCN(Cc2ccccc2)CC1 + [H] | 4.241 |
| methylsulfonyl | CS(=O)(=O)N1CCC(CO)CC1 | CS(=O)(=O)N1CC[C](CO)CC1 + [H] | 4.281 |
| cyano | N#CN1CCC(CO)CC1 | N#CN1CC[C](CO)CC1 + [H] | 4.270 |
| formyl | O=CN1CCC(CO)CC1 | O=CN1CC[C](CO)CC1 + [H] | 4.256 |
| ethynyl | C#CN1CCC(CO)CC1 | C#CN1CC[C](CO)CC1 + [H] | 4.255 |
| methylthio | CSN1CCC(CO)CC1 | CSN1CC[C](CO)CC1 + [H] | 4.240 |
| H | OCC1CCNCC1 | OC[C]1CCNCC1 + [H] | 4.232 |
| nitro | O=[N+]([O-])N1CCC(CO)CC1 | O=[N+]([O-])N1CC[C](CO)CC1 + [H] | 4.267 |
| bromo | OCC1CCN(Br)CC1 | OC[C]1CCN(Br)CC1 + [H] | 4.229 |
| fluoro | OCC1CCN(F)CC1 | OC[C]1CCN(F)CC1 + [H] | 4.211 |
| amino | NN1CCC(CO)CC1 | NN1CC[C](CO)CC1 + [H] | 4.241 |
| phenyl | OCC1CCN(c2ccccc2)CC1 | OC[C]1CCN(c2ccccc2)CC1 + [H] | 4.065 |
| methyl | CN1CCC(CO)CC1 | CN1CC[C](CO)CC1 + [H] | 4.240 |
| carbamoyl | NC(=O)N1CCC(CO)CC1 | NC(=O)N1CC[C](CO)CC1 + [H] | 4.226 |
| tert-butyl | CC(C)(C)N1CCC(CO)CC1 | CC(C)(C)N1CC[C](CO)CC1 + [H] | 4.235 |
| acetamido | CC(=O)NN1CCC(CO)CC1 | CC(=O)NN1CC[C](CO)CC1 + [H] | 4.202 |
| dimethylamino | CN(C)N1CCC(CO)CC1 | CN(C)N1CC[C](CO)CC1 + [H] | 4.274 |